Deprotonation enthalpies, calculated (isolated molecules, 298.15 K, machine-learned potential, ±3 kJ/mol)

CC(=O)C=CN(C(=O)n1ncnn1)c1sncc1F

| ion formed | atom | deprotonation enthalpy (kJ/mol) |
| --- | --- | --- |
| [CH2-]C(=O)C=CN(C(=O)n1ncnn1)c1sncc1F | C | 1466.9 |

N#CC(N)(Cc1ccc(Cl)cc1)C(=O)O

| ion formed | atom | deprotonation enthalpy (kJ/mol) |
| --- | --- | --- |
| N#CC(N)(Cc1ccc(Cl)cc1)C(=O)[O-] | O | 1343.2 |

O=S(=O)(NCCO)c1cccc(S)c1

| ion formed | atom | deprotonation enthalpy (kJ/mol) |
| --- | --- | --- |
| O=S(=O)(NCCO)c1cccc([S-])c1 | S | 1364.3 |
| O=S(=O)([N-]CCO)c1cccc(S)c1 | N | 1398.3 |

NC(CO)C(=O)NCc1ccc([N+](=O)[O-])cc1

| ion formed | atom | deprotonation enthalpy (kJ/mol) |
| --- | --- | --- |
| NC(CO)C(=O)[N-]Cc1ccc([N+](=O)[O-])cc1 | N | 1422.8 |
| N[C-](CO)C(=O)NCc1ccc([N+](=O)[O-])cc1 | C | 1499.9 |